**Conformers, computed (isolated molecules, atoms numbered as in the SMILES, hydrogens last, from a machine-learned potential, ±0.4 kJ/mol)**

C[Si](C)(C)[C@@](O)(c1ccccc1)[C@H]1C[C@H](S)N1

conformer: shape | ΔE (kJ/mol)
1: C1-Si2-C5-O6 173°; Si2-C5-O6-H27 -165°; Si2-C5-C7-C8 77°; Si2-C5-C13-C14 65°; C14-C15-S16-H37 -176°; hydrogen bond O6-H···N17 2.19 Å | 0.0
2: C1-Si2-C5-O6 171°; Si2-C5-O6-H27 -164°; Si2-C5-C7-C8 -103°; Si2-C5-C13-C14 63°; C14-C15-S16-H37 -40°; hydrogen bond O6-H···N17 2.16 Å | 1.5
3: C1-Si2-C5-O6 -68°; Si2-C5-O6-H27 -165°; Si2-C5-C7-C8 -102°; Si2-C5-C13-C14 65°; C14-C15-S16-H37 83°; hydrogen bond O6-H···N17 2.19 Å | 6.0
4: C1-Si2-C5-O6 -50°; Si2-C5-O6-H27 -75°; Si2-C5-C7-C8 81°; Si2-C5-C13-C14 -30°; C14-C15-S16-H37 180°; hydrogen bond O6-H···N17 2.17 Å | 21.8
5: C1-Si2-C5-O6 -55°; Si2-C5-O6-H27 -62°; Si2-C5-C7-C8 71°; Si2-C5-C13-C14 -167°; C14-C15-S16-H37 -39° | 25.7

C#CC[C@@H](Cl)Cc1ccc(C(F)(F)F)cc1

1: C2-C3-C4-Cl5 175°; C3-C4-C6-C7 -56°; C4-C6-C7-C8 91°; C9-C10-C11-F12 -29° | 0.0
2: C2-C3-C4-Cl5 173°; C3-C4-C6-C7 171°; C4-C6-C7-C8 -81°; C9-C10-C11-F12 -87° | 1.8
3: C2-C3-C4-Cl5 173°; C3-C4-C6-C7 173°; C4-C6-C7-C8 100°; C9-C10-C11-F12 42° | 1.9
4: C2-C3-C4-Cl5 65°; C3-C4-C6-C7 65°; C4-C6-C7-C8 71°; C9-C10-C11-F12 29° | 6.8
5: C2-C3-C4-Cl5 65°; C3-C4-C6-C7 66°; C4-C6-C7-C8 70°; C9-C10-C11-F12 -31° | 6.9

CCCN(C=O)CC#N

1: C1-C2-C3-N4 59°; C2-C3-N4-C5 -114°; C3-N4-C5-O6 178°; C3-N4-C7-C8 55° | 0.0
2: C1-C2-C3-N4 -60°; C2-C3-N4-C5 104°; C3-N4-C5-O6 -175°; C3-N4-C7-C8 82° | 1.1
3: C1-C2-C3-N4 -179°; C2-C3-N4-C5 112°; C3-N4-C5-O6 -179°; C3-N4-C7-C8 -56° | 1.6
4: C1-C2-C3-N4 -180°; C2-C3-N4-C5 98°; C3-N4-C5-O6 -178°; C3-N4-C7-C8 75° | 4.7

N#Cc1nn(C(N)=O)cc1NC(=O)c1nc(CO)[nH]c1F

1: N4-N5-C6-N7 0°; N5-C6-N7-H22 -180°; C9-C10-N11-C12 2°; C10-N11-C12-O13 -1°; N11-C12-C14-N15 0°; hydrogen bond O18-H···N15 2.18 Å | 0.0
2: N4-N5-C6-N7 0°; N5-C6-N7-H22 179°; C9-C10-N11-C12 128°; C10-N11-C12-O13 2°; N11-C12-C14-N15 3° | 11.4
3: N4-N5-C6-N7 0°; N5-C6-N7-H22 -2°; C9-C10-N11-C12 -1°; C10-N11-C12-O13 0°; N11-C12-C14-N15 -180° | 14.8
4: N4-N5-C6-N7 0°; N5-C6-N7-H22 -179°; C9-C10-N11-C12 1°; C10-N11-C12-O13 0°; N11-C12-C14-N15 -178° | 15.3
5: N4-N5-C6-N7 -1°; N5-C6-N7-H22 -178°; C9-C10-N11-C12 -127°; C10-N11-C12-O13 -1°; N11-C12-C14-N15 -2°; hydrogen bond O18-H···N15 2.11 Å | 17.5

COc1cccc(NC(=O)c2ccc(P(C)C)nc2)c1C(C)(C)C

1: C1-O2-C3-C4 0°; C6-C7-N8-C9 -50°; C7-N8-C9-O10 0°; N8-C9-C11-C12 159°; C13-C14-P15-C16 132° | 0.0
2: C1-O2-C3-C4 1°; C6-C7-N8-C9 -46°; C7-N8-C9-O10 0°; N8-C9-C11-C12 162°; C13-C14-P15-C16 152° | 0.8
3: C1-O2-C3-C4 1°; C6-C7-N8-C9 50°; C7-N8-C9-O10 -1°; N8-C9-C11-C12 -159°; C13-C14-P15-C16 165° | 1.1
4: C1-O2-C3-C4 -2°; C6-C7-N8-C9 104°; C7-N8-C9-O10 10°; N8-C9-C11-C12 163°; C13-C14-P15-C16 -34° | 1.1
5: C1-O2-C3-C4 0°; C6-C7-N8-C9 49°; C7-N8-C9-O10 -160°; N8-C9-C11-C12 34°; C13-C14-P15-C16 -28° | 5.7

C#CCC[C@@H](CC=O)B(O)O

1: C2-C3-C4-C5 -178°; C3-C4-C5-C6 172°; C4-C5-C6-C7 62°; C5-C6-C7-O8 14°; C4-C5-B9-O10 110°; hydrogen bond O11-H···O8 1.85 Å | 0.0
2: C2-C3-C4-C5 54°; C3-C4-C5-C6 56°; C4-C5-C6-C7 72°; C5-C6-C7-O8 10°; C4-C5-B9-O10 -167° | 14.0
3: C2-C3-C4-C5 -51°; C3-C4-C5-C6 -49°; C4-C5-C6-C7 -61°; C5-C6-C7-O8 -10°; C4-C5-B9-O10 45° | 14.2
4: C2-C3-C4-C5 177°; C3-C4-C5-C6 65°; C4-C5-C6-C7 -173°; C5-C6-C7-O8 -139°; C4-C5-B9-O10 -9° | 21.1
5: C2-C3-C4-C5 57°; C3-C4-C5-C6 162°; C4-C5-C6-C7 -71°; C5-C6-C7-O8 -6°; C4-C5-B9-O10 -46° | 22.6